Reaction enthalpies from bond strengths, calculated (isolated molecules, 298.15 K, bond dissociation enthalpies in kJ/mol, ±1.9 kJ/mol)

N#Cc1ccc(CCl)o1 + bromine, BrBr -> ClCBr + N#Cc1ccc(Br)o1; broken C-C in N#Cc1ccc(CCl)o1 456, Br-Br in bromine, BrBr 192; formed C-Br in ClCBr 270, C-Br in N#Cc1ccc(Br)o1 358; ΔH 648 - 628 = 20 kJ/mol

CC(C=O)C[SiH3] + hydrogen, [H][H] -> CCC[SiH3] + formaldehyde, C=O; broken C-C in CC(C=O)C[SiH3] 334, H-H in hydrogen, [H][H] 435; formed C-H in CCC[SiH3] 404, C-H in formaldehyde, C=O 368; ΔH 769 - 772 = -3 kJ/mol

C#CCC(N)C(=O)O + hydrogen fluoride, F -> NC(CF)C(=O)O + acetylene, C#C; broken C-C in C#CCC(N)C(=O)O 527, F-H in hydrogen fluoride, F 570; formed C-F in NC(CF)C(=O)O 473, C-H in acetylene, C#C 557; ΔH 1097 - 1030 = 67 kJ/mol

CO[SiH2]OC + hydrogen bromide, Br -> CO[SiH2]Br + methanol, CO; broken Si-O in CO[SiH2]OC 502, Br-H in hydrogen bromide, Br 365; formed Si-Br in CO[SiH2]Br 413, O-H in methanol, CO 438; ΔH 867 - 851 = 16 kJ/mol